## Calculated electron affinities of radicals (isolated molecules, 298.15 K, ±2 kJ/mol)

radical: anion | electron affinity (kJ/mol)
CC(C)(C)C1CCN(C([NH])=O)C1: CC(C)(C)C1CCN(C([NH-])=O)C1 | 243.6